## Vibrations of O=C/C(=C/c1nn[nH]n1)[C@@H]1CCC[C@@H](B(O)O)O1, C9H13BN4O4, computed (gas phase, harmonic)

Harmonic vibrations (cm^-1): 26, 38, 52, 66, 77, 102, 121, 129, 169, 201, 220, 249, 271, 292, 350, 380, 411, 445, 460, 478, 522, 542, 560, 578, 612, 653, 667, 683, 734, 766, 777, 811, 857, 878, 900, 912, 927, 963, 988, 1011, 1022, 1032, 1043, 1062, 1069, 1078, 1099, 1125, 1131, 1169, 1192, 1204, 1222, 1262, 1272, 1291, 1326, 1337, 1355, 1364, 1368, 1385, 1391, 1409, 1411, 1426, 1457, 1475, 1489, 1493, 1504, 1518, 1690, 1755, 3014, 3018, 3022, 3026, 3030, 3038, 3067, 3089, 3102, 3185, 3656, 3829, 3901
Zero-point energy: 151.9 kcal/mol
Entropy at 298.15 K (vibrations below 60 cm^-1 counted as 60): 545.8 J/(mol K)
Rotational constants (GHz): 0.534, 0.304, 0.241